**Fish of single atoms of C, C15, calculated**

Start (Å):
C (4.19, 0.01, 0.02); C (2.89, 0.73, 0.03); C (1.57, 1.36, -0.08); C (0.21, 1.99, 0.05); C (-0.99, 1.34, -0.04); C (-2.12, 0.28, -0.11); C (-3.25, -0.56, -0.03); C (-4.29, -1.48, 0.03); C (-4.11, 0.06, -0.01); C (-4.33, 1.49, 0.02); C (-3.29, 0.57, 0.04); C (-0.84, -1.38, 0.04); C (0.24, -2.07, 0.06); C (1.55, -1.26, -0.07); C (3.01, -0.58, -0.08)

Relaxed: C15
Energy released: 3466 kJ/mol, ±2%